Computed tautomers (gas phase, 298.15 K, ±0.3 kcal/mol)

{"tautomer_a": "O=CCOC(F)(F)F", "tautomer_b": "OC=COC(F)(F)F", "delta_h_a_to_b_kcal_per_mol": 5.7, "delta_g_a_to_b_kcal_per_mol": 6.5}
{"tautomer_a": "O=CC[SiH3]", "tautomer_b": "OC=C[SiH3]", "delta_h_a_to_b_kcal_per_mol": 6.9, "delta_g_a_to_b_kcal_per_mol": 7.4}
{"tautomer_a": "C=CCOCC=N", "tautomer_b": "C=CCOC=CN", "delta_h_a_to_b_kcal_per_mol": -0.7, "delta_g_a_to_b_kcal_per_mol": -0.5}